## Bond lengths and angles of FC(F)[C@@]1(F)CC[C@H]2SCN[C@]21OC(F)(F)F (calculated, gas phase, atoms numbered as in the SMILES, hydrogens last)

bond: length (Å)
F1-C2: 1.357
C2-F3: 1.353
C2-C4: 1.524
C4-F5: 1.387
C4-C6: 1.517
C6-C7: 1.538
C7-C8: 1.543
C8-S9: 1.819
S9-C10: 1.818
C10-N11: 1.451
N11-C12: 1.413
C12-O13: 1.466
O13-C14: 1.334
C14-F15: 1.337
C14-F16: 1.347
C14-F17: 1.322
C12-C4: 1.544
C12-C8: 1.536

angle: value (degrees)
F1-C2-F3: 107.3
F1-C2-C4: 110.4
F3-C2-C4: 108.5
C2-C4-F5: 105.0
C2-C4-C6: 114.4
C2-C4-C12: 119.0
F5-C4-C6: 108.7
F5-C4-C12: 106.8
C6-C4-C12: 102.5
C4-C6-C7: 104.2
C6-C7-C8: 106.2
C7-C8-S9: 115.8
C7-C8-C12: 105.6
S9-C8-C12: 105.7